## Reaction thermochemistry, computed (gas phase, 298.15 K, ±3 kJ/mol)

reaction: type | heat of reaction (kJ/mol)
NC(=O)CNS(=O)(=O)CC(=O)O + methane (C) -> acetic acid (CC(=O)O) + CS(=O)(=O)NCC(N)=O: exchange of groups with methane | -2
NC(=O)CNS(=O)(=O)CC(=O)O -> CS(=O)(=O)NCC(N)=O + carbon dioxide (O=C=O): loss of carbon dioxide | -40
NC(=O)CNS(=O)(=O)CC(=O)O + chlorine (ClCl) -> NC(=O)CNS(=O)(=O)C(Cl)C(=O)O + hydrogen chloride (Cl): chlorination of a saturated carbon | -91
NC(=O)CNS(=O)(=O)CC(=O)O + methane (C) -> CCNS(=O)(=O)CC(=O)O + formamide (NC=O): exchange of groups with methane | 35
NC(=O)CNS(=O)(=O)CC(=O)O + water (O) -> ammonia (N) + O=C(O)CNS(=O)(=O)CC(=O)O: hydrolysis of the C(=O)-N bond | 10
NC(=O)CNS(=O)(=O)CC(=O)O + methanol (CO) -> COC(=O)CS(=O)(=O)NCC(N)=O + water (O): esterification with methanol | -24
NC(=O)CNS(=O)(=O)CC(=O)O + methylamine (CN) -> CNC(=O)CS(=O)(=O)NCC(N)=O + water (O): condensation of the acid with methylamine | -47
NC(=O)CNS(=O)(=O)CC(=O)O + chlorine (ClCl) -> NC(=O)C(Cl)NS(=O)(=O)CC(=O)O + hydrogen chloride (Cl): chlorination of a saturated carbon | -108